Enthalpies of isomers, calculated (isolated molecules, 298.15 K)

C5H14N2O2 (±0.8 kJ/mol)

| isomer | enthalpy above the lowest of these (kJ/mol) |
| --- | --- |
| NCC[C@H](O)[C@@H](O)CN | 0 |
| NCC[C@H](O)[C@H](O)CN | 4 |

C11H18F3N (±1 kJ/mol)

| isomer | enthalpy above the lowest of these (kJ/mol) |
| --- | --- |
| FC(F)(F)N1CCC[C@H]2CCCC[C@@H]2C1 | 0 |
| FC(F)(F)N1CCC[C@H]2CCCC[C@H]2C1 | 4 |

C8H16N2 (±1.9 kJ/mol)

| isomer | enthalpy above the lowest of these (kJ/mol) |
| --- | --- |
| CC(C)(C)[C@H](C#N)CCN | 0 |
| CC(C)[C@H](C#N)CN(C)C | 54 |
| CC(C)C[C@H](C#N)N(C)C | 55 |
| C=C(C)C/C(=N\C)N(C)C | 116 |
| C=CCC/C(=N\C)N(C)C | 136 |
| C/N=C(/CCN)C1CCC1 | 139 |
| CC(C)CCCCC=[N+]=[N-] | 154 |
| C/N=C(/CN(C)C)C1CC1 | 190 |

C15H28O3S2 (±4 kJ/mol)

| isomer | enthalpy above the lowest of these (kJ/mol) |
| --- | --- |
| CC(C)[C@]1(S(C)(=O)=O)SCC[C@@]1(C)C[C@@H]1CCCOC1 | 0 |
| COCS[C@H]1C[C@@]2(CO)SCC[C@H]2C[C@H](CCO)[C@H]1C | 5 |

C8H9NOS (±0.9 kJ/mol)

| isomer | enthalpy above the lowest of these (kJ/mol) |
| --- | --- |
| NC(=O)/C=C/Cc1cccs1 | 0 |
| NC(=O)/C=C\Cc1cccs1 | 8 |

C8H5F3N4O2 (±3 kJ/mol)

| isomer | enthalpy above the lowest of these (kJ/mol) |
| --- | --- |
| COc1cc(OC(F)(F)F)nc2nncnc12 | 0 |
| FC(F)(F)[C@H](Oc1ccnnc1)c1ncon1 | 131 |

C14H24N2O2S (±1.2 kJ/mol)

| isomer | enthalpy above the lowest of these (kJ/mol) |
| --- | --- |
| CC(C)[C@H]1O[C@H](/C=N/[C@H]2CCCSC2)C[C@H]1C(N)=O | 0 |
| CC(C)[C@H]1O[C@@H](/C=N/[C@H]2CCCSC2)C[C@H]1C(N)=O | 7 |
| CC(C)[C@H]1O[C@H](/C=N/[C@@H]2CCCSC2)C[C@H]1C(N)=O | 9 |
| CC(C)[C@H]1O[C@H](/C=N\[C@@H]2CCCSC2)C[C@@H]1C(N)=O | 17 |

C13H16N6O2S (±1.3 kJ/mol)

| isomer | enthalpy above the lowest of these (kJ/mol) |
| --- | --- |
| CC(C)(C)c1nc(S(C)(=O)=O)cnc1/C=N/c1cncnn1 | 0 |
| CC(C)(C)c1nc(S(C)(=O)=O)cnc1/C=N\c1cncnn1 | 0 |